# Reaction thermochemistry (calculated, gas phase, 298.15 K, machine-learned potential, ±3 kJ/mol)

reaction,reaction enthalpy (kJ/mol)
CC(=O)NC(O)(Cl)C(C)O + Cl = CC(=O)NC(O)C(C)O + ClCl,142
CC(=O)NC(C)O + CCO = CC(=O)NC(O)C(C)O + C,-35
CC=C(O)NC(C)=O + O = CC(=O)NC(O)C(C)O,-41
CC(O)C(O)NC(=O)CCl + Cl = CC(=O)NC(O)C(C)O + ClCl,106
CC(Cl)CC(=O)S + Cl = CCCC(=O)S + ClCl,128
CC + CCC(=O)S = CCCC(=O)S + C,-11
CCC(Cl)C(=O)S + Cl = CCCC(=O)S + ClCl,113
CC(=O)S + CCC = CCCC(=O)S + C,-13
Cc1ccc(F)cc1CCl + Cl = Cc1ccc(F)cc1C + ClCl,112
Cc1cc(F)ccc1CCl + Cl = Cc1ccc(F)cc1C + ClCl,114
Cc1cc(F)c(Cl)cc1C + Cl = Cc1ccc(F)cc1C + ClCl,113
Cc1cc(F)cc(Cl)c1C + Cl = Cc1ccc(F)cc1C + ClCl,119
CCCCOS(C)(=O)=O = C=CCCOS(C)(=O)=O + [H][H],129
C=CCCOS(=O)(=O)CCl + Cl = C=CCCOS(C)(=O)=O + ClCl,93
C=CCCN + CS(=O)(=O)O = C=CCCOS(C)(=O)=O + N,-5
CS(=O)(=O)OCCC1CC=CCC1 = C=CCCOS(C)(=O)=O + C=CC=C,169
CC(O)CC#N + O[N+](=O)[O-] = CC(CC#N)O[N+](=O)[O-] + O,-13
N#CCC(CCl)O[N+](=O)[O-] + Cl = CC(CC#N)O[N+](=O)[O-] + ClCl,105
CC(CC(N)=O)O[N+](=O)[O-] = CC(CC#N)O[N+](=O)[O-] + O,78
C#N + CCC(C)O[N+](=O)[O-] = CC(CC#N)O[N+](=O)[O-] + C,-31
CC(C)N1CCC(F)C1Cl + Cl = CC(C)N1CCC(F)C1 + ClCl,152
CC + CCN1CCC(F)C1 = CC(C)N1CCC(F)C1 + C,-20
CC(CCl)N1CCC(F)C1 + Cl = CC(C)N1CCC(F)C1 + ClCl,117
C=CC(CC#N)OC(Br)CBr = C=COC(C=C)CC#N + BrBr,123
C=CC(CC#N)OCCBr = C=COC(C=C)CC#N + Br,58
C=COC(Cl)(C=C)CC#N + Cl = C=COC(C=C)CC#N + ClCl,126
C=COC(C)C=C + CC#N = C=COC(C=C)CC#N + C,-1
O=NCCNC(=O)CCl + Cl = CC(=O)NCCN=O + ClCl,112
CC + O=CNCCN=O = CC(=O)NCCN=O + C,-38
CC(=O)O + NCCN=O = CC(=O)NCCN=O + O,-28
CC(=O)NCC(Cl)N=O + Cl = CC(=O)NCCN=O + ClCl,114